Geometry, computed (isolated molecules, Å, at the energy minimum)

19
C6H10FNS
C 0.93 -2.21 1.85
H 1.54 -4.16 2.32
H -3.42 2.09 -2.25
C 0.50 1.09 -0.43
H -1.78 0.37 -1.56
H -2.91 2.37 -0.73
S 0.30 -0.64 -0.24
H 1.38 1.50 0.04
F 2.59 -0.72 1.05
C -0.31 1.86 -1.16
C 1.23 -0.86 1.29
C 1.81 -3.20 1.90
H -0.08 2.91 -1.26
H 0.95 -0.07 1.98
H -0.09 -2.34 2.21
N -2.61 2.36 -1.70
C -1.53 1.39 -1.89
H 2.82 -3.07 1.54
H -1.32 1.34 -2.95

Structure: C=C[C@@H](F)S/C=C\CN